**Reaction enthalpies from bond strengths (calculated, gas phase, 298.15 K, bond dissociation enthalpies in kJ/mol, ±1.9 kJ/mol)**

CC(=O)CCCN + C → CC + NCCCC=O; broken C-C in CC(=O)CCCN 356, C-H in C 438; formed C-C in CC 377, C-H in NCCCC=O 374; ΔH 794 - 751 = 43 kJ/mol

CC(=O)CCF + Br → CC(=O)CC(F)Br + [H][H]; broken C-H in CC(=O)CCF 418, Br-H in Br 365; formed C-Br in CC(=O)CC(F)Br 293, H-H in [H][H] 435; ΔH 783 - 728 = 55 kJ/mol

CC(=O)CCO + CCl → C + O=C(CCl)CCO; broken H-C in CC(=O)CCO 403, C-Cl in CCl 350; formed H-C in C 438, C-Cl in O=C(CCl)CCO 317; ΔH 753 - 755 = -2 kJ/mol

CC(=O)CCOC(C)=O + O → CC(=O)OCCO + CC=O; broken C-C in CC(=O)CCOC(C)=O 353, O-H in O 496; formed C-O in CC(=O)OCCO 401, C-H in CC=O 373; ΔH 849 - 774 = 75 kJ/mol

CC(=O)CCS + BrBr → CC(=O)CBr + SCBr; broken C-C in CC(=O)CCS 330, Br-Br in BrBr 192; formed C-Br in CC(=O)CBr 262, C-Br in SCBr 261; ΔH 522 - 523 = -1 kJ/mol